Calculated geometry (isolated molecules, Å, at the energy minimum):

22
C8H9FO3S
H -0.580 -1.824 -0.797
H 3.520 -0.226 -0.667
O -2.471 -1.103 -2.771
C 1.432 -0.294 -0.216
H 4.210 0.362 1.657
H -2.220 -1.619 -0.126
O -0.876 -0.288 0.590
C -1.322 -1.100 -0.457
C 0.846 0.196 2.083
H -3.237 1.621 -2.133
H -3.825 0.463 -0.906
S -1.795 -0.168 -1.921
O -0.657 0.560 -2.401
C 0.481 -0.143 0.784
H -2.477 1.586 -0.515
C 2.188 0.370 2.355
C 3.174 0.216 1.395
H 1.143 -0.490 -1.236
C -2.959 0.995 -1.288
F 2.546 0.693 3.607
H 0.102 0.309 2.856
C 2.775 -0.117 0.108
SMILES: CS(=O)(=O)COc1cccc(F)c1

32
C11H20O
C -1.796 -1.483 0.852
H -0.363 -0.850 3.081
H -1.370 2.095 -1.377
C 0.826 0.649 -1.727
H 0.467 3.138 0.722
H -2.070 -1.381 -0.196
H -0.170 -3.678 0.708
C 0.388 -0.294 0.407
H 1.636 2.641 -1.546
H 1.164 -1.625 2.639
C 0.260 -2.771 0.283
H 1.862 2.074 0.743
H -0.577 3.333 -2.375
H -0.818 0.498 -3.225
C 0.828 2.160 0.397
O 0.042 -0.257 -0.974
C 0.012 1.039 1.038
H 0.017 -2.734 -0.777
H 1.346 -2.834 0.383
H -2.240 -2.402 1.237
H 1.796 0.198 -1.960
H 0.195 1.023 2.112
H -1.055 1.205 0.885
H 1.479 -0.430 0.495
C 0.082 -1.651 2.491
H 0.555 1.531 -3.703
H -0.287 -2.597 2.888
C -0.470 2.343 -1.937
H -2.227 -0.650 1.406
C -0.050 1.180 -2.868
C 0.813 2.068 -1.116
C -0.277 -1.539 1.011
SMILES: CC(C)(C)[C@@H]1CC[C@@H]2CC[C@@H]2O1

32
C11H20O
C 3.022 -1.868 -0.472
H -3.702 1.284 0.448
H -1.043 -0.826 1.865
C 0.804 -1.798 1.226
H 0.350 0.233 1.861
C -1.122 2.298 0.747
H 2.449 -0.925 -2.369
C 2.860 -0.627 -1.406
H 3.688 -1.649 0.361
H -2.252 0.652 -2.069
H 3.306 -2.813 -0.928
H -2.799 0.368 1.647
H -1.861 3.099 0.693
H 0.237 -2.728 1.283
H -0.974 2.058 1.801
H -1.011 1.903 -1.962
C -0.552 -0.026 -0.071
H -0.983 -0.857 -0.648
H -3.219 -0.374 0.098
H -2.681 2.268 -1.501
C 1.537 -1.660 -0.092
O 0.579 0.485 -0.810
C -2.903 0.554 0.579
C -1.903 1.505 -1.484
C -1.612 1.086 -0.042
H 1.495 -1.785 2.071
H 0.944 -2.095 -0.900
C -0.142 -0.568 1.310
H 3.707 0.039 -1.546
C 1.746 -0.204 -0.440
H -0.183 2.669 0.340
H 2.221 0.300 0.412
SMILES: CC(C)(C)[C@@H]1CC[C@@H]2CC[C@H]2O1